Computed conformers (isolated molecules, atoms numbered as in the SMILES, hydrogens last, ±0.1 kcal/mol)

CC(=O)[C@@H]1CCC[C@@H](Cc2ccccn2)C1:

| conformer | shape | ΔE (kcal/mol) |
| --- | --- | --- |
| 1 | C1-C2-C4-C5 170°; C7-C8-C9-C10 -179°; C8-C9-C10-C11 -130°; C2 on C4 axial; C9 on C8 equatorial | 0.00 |
| 2 | C1-C2-C4-C5 173°; C7-C8-C9-C10 -171°; C8-C9-C10-C11 78°; C2 on C4 axial; C9 on C8 equatorial | 0.63 |
| 3 | C1-C2-C4-C5 -178°; C7-C8-C9-C10 179°; C8-C9-C10-C11 -117°; C2 on C4 equatorial; C9 on C8 axial | 1.59 |
| 4 | C1-C2-C4-C5 44°; C7-C8-C9-C10 -172°; C8-C9-C10-C11 -106°; C2 on C4 equatorial; C9 on C8 axial | 2.18 |
| 5 | C1-C2-C4-C5 80°; C7-C8-C9-C10 -60°; C8-C9-C10-C11 -79°; C2 on C4 equatorial; C9 on C8 axial | 3.04 |

CC(=O)[C@@H]1CCC[C@H](Cc2ccccn2)C1:

| conformer | shape | ΔE (kcal/mol) |
| --- | --- | --- |
| 1 | C1-C2-C4-C5 -154°; C7-C8-C9-C10 175°; C8-C9-C10-C11 116°; C2 on C4 equatorial; C9 on C8 equatorial | 0.00 |
| 2 | C1-C2-C4-C5 -85°; C7-C8-C9-C10 64°; C8-C9-C10-C11 -109°; C2 on C4 equatorial; C9 on C8 equatorial | 0.28 |
| 3 | C1-C2-C4-C5 -72°; C7-C8-C9-C10 171°; C8-C9-C10-C11 108°; C2 on C4 equatorial; C9 on C8 equatorial | 0.30 |
| 4 | C1-C2-C4-C5 -83°; C7-C8-C9-C10 63°; C8-C9-C10-C11 80°; C2 on C4 equatorial; C9 on C8 equatorial | 0.95 |
| 5 | C1-C2-C4-C5 44°; C7-C8-C9-C10 173°; C8-C9-C10-C11 111°; C2 on C4 equatorial; C9 on C8 equatorial | 1.13 |

C/C(=N/c1ccco1)c1cnnc2c1CC2:

| conformer | shape | ΔE (kcal/mol) |
| --- | --- | --- |
| 1 | C2-N3-C4-C5 -150°; C1-C2-C9-C10 41° | 0.00 |
| 2 | C2-N3-C4-C5 -160°; C1-C2-C9-C10 -127° | 0.99 |
| 3 | C2-N3-C4-C5 -166°; C1-C2-C9-C10 -122° | 1.01 |
| 4 | C2-N3-C4-C5 169°; C1-C2-C9-C10 119° | 1.06 |